Calculated bonds broken and formed (gas phase, 298.15 K, bond dissociation enthalpies in kcal/mol, from a machine-learned potential, ±0.5 kcal/mol)

CCc1cccc(C=O)n1 + Cl → O=Cc1cccc(Cl)n1 + CC: ΔH 8.9 kcal/mol
  broken: C-C in CCc1cccc(C=O)n1 99.9, Cl-H in Cl 103.0
  formed: C-Cl in O=Cc1cccc(Cl)n1 93.0, C-H in CC 101.0

COc1cc(N)cc(SC)c1 + S → NS + COc1cccc(SC)c1: ΔH 16.0 kcal/mol
  broken: N-C in COc1cc(N)cc(SC)c1 104.0, S-H in S 90.9
  formed: N-S in NS 66.6, C-H in COc1cccc(SC)c1 112.3